## Bond dissociation enthalpy by substituent, calculated (gas phase, 298.15 K, ±3 kJ/mol)

substituent	molecule	product	bond dissociation enthalpy (kJ/mol)
tert-butyl	CC(C)(C)c1ccc2nc(CO)[nH]c2c1	CC(C)(C)c1ccc2c(c1)[N]C(CO)=N2 + [H]	405
methylthio	CSc1ccc2nc(CO)[nH]c2c1	CSc1ccc2c(c1)[N]C(CO)=N2 + [H]	393
chloro	OCc1nc2ccc(Cl)cc2[nH]1	OCC1=Nc2ccc(Cl)cc2[N]1 + [H]	426
formyl	O=Cc1ccc2nc(CO)[nH]c2c1	O=Cc1ccc2c(c1)[N]C(CO)=N2 + [H]	422
H	OCc1nc2ccccc2[nH]1	OCC1=Nc2ccccc2[N]1 + [H]	409
carboxy	O=C(O)c1ccc2nc(CO)[nH]c2c1	O=C(O)c1ccc2c(c1)[N]C(CO)=N2 + [H]	419
vinyl	C=Cc1ccc2nc(CO)[nH]c2c1	C=Cc1ccc2c(c1)[N]C(CO)=N2 + [H]	416
mercapto	OCc1nc2ccc(S)cc2[nH]1	OCC1=Nc2ccc(S)cc2[N]1 + [H]	393
cyclopropyl	OCc1nc2ccc(C3CC3)cc2[nH]1	OCC1=Nc2ccc(C3CC3)cc2[N]1 + [H]	395
ethynyl	C#Cc1ccc2nc(CO)[nH]c2c1	C#Cc1ccc2c(c1)[N]C(CO)=N2 + [H]	424
amino	Nc1ccc2nc(CO)[nH]c2c1	Nc1ccc2c(c1)[N]C(CO)=N2 + [H]	376
trifluoromethyl	OCc1nc2ccc(C(F)(F)F)cc2[nH]1	OCC1=Nc2ccc(C(F)(F)F)cc2[N]1 + [H]	434

substituent	molecule	product	bond dissociation enthalpy (kJ/mol)
phenoxy	C=CCOC(=O)COc1ccccc1	C=CCOC(=O)[CH]Oc1ccccc1 + [H]	377
dimethylamino	C=CCOC(=O)CN(C)C	C=CCOC(=O)[CH]N(C)C + [H]	340
propynyl	C=CCOC(=O)CC#CC	C=CCOC(=O)[CH]C#CC + [H]	354
propargyl	C#CCCC(=O)OCC=C	C#CC[CH]C(=O)OCC=C + [H]	399
hydroxymethyl	C=CCOC(=O)CCO	C=CCOC(=O)[CH]CO + [H]	403
acetoxy	C=CCOC(=O)COC(C)=O	C=CCOC(=O)[CH]OC(C)=O + [H]	391
cyclobutyl	C=CCOC(=O)CC1CCC1	C=CCOC(=O)[CH]C1CCC1 + [H]	390
bromo	C=CCOC(=O)CBr	C=CCOC(=O)[CH]Br + [H]	390
isopropyl	C=CCOC(=O)CC(C)C	C=CCOC(=O)[CH]C(C)C + [H]	395
benzyl	C=CCOC(=O)CCc1ccccc1	C=CCOC(=O)[CH]Cc1ccccc1 + [H]	395
fluoro	C=CCOC(=O)CF	C=CCOC(=O)[CH]F + [H]	392
amino	C=CCOC(=O)CN	C=CCOC(=O)[CH]N + [H]	338

substituent	molecule	product	bond dissociation enthalpy (kJ/mol)
carbamoyl	NC(=O)c1cccc2ccc(C(=O)O)cc12	NC(=O)c1[c]ccc2ccc(C(=O)O)cc12 + [H]	467
hydroxymethyl	O=C(O)c1ccc2cccc(CO)c2c1	O=C(O)c1ccc2cc[c]c(CO)c2c1 + [H]	472
carboxy	O=C(O)c1ccc2cccc(C(=O)O)c2c1	O=C(O)c1ccc2cc[c]c(C(=O)O)c2c1 + [H]	474
cyclopropyl	O=C(O)c1ccc2cccc(C3CC3)c2c1	O=C(O)c1ccc2cc[c]c(C3CC3)c2c1 + [H]	472
ethynyl	C#Cc1cccc2ccc(C(=O)O)cc12	C#Cc1[c]ccc2ccc(C(=O)O)cc12 + [H]	478
amino	Nc1cccc2ccc(C(=O)O)cc12	Nc1[c]ccc2ccc(C(=O)O)cc12 + [H]	475
trifluoromethyl	O=C(O)c1ccc2cccc(C(F)(F)F)c2c1	O=C(O)c1ccc2cc[c]c(C(F)(F)F)c2c1 + [H]	477
dimethylamino	CN(C)c1cccc2ccc(C(=O)O)cc12	CN(C)c1[c]ccc2ccc(C(=O)O)cc12 + [H]	471
ethyl	CCc1cccc2ccc(C(=O)O)cc12	CCc1[c]ccc2ccc(C(=O)O)cc12 + [H]	472
methyl	Cc1cccc2ccc(C(=O)O)cc12	Cc1[c]ccc2ccc(C(=O)O)cc12 + [H]	472
bromo	O=C(O)c1ccc2cccc(Br)c2c1	O=C(O)c1ccc2cc[c]c(Br)c2c1 + [H]	477
aminomethyl	NCc1cccc2ccc(C(=O)O)cc12	NCc1[c]ccc2ccc(C(=O)O)cc12 + [H]	471